# Effects of one substituent, calculated (isolated molecules, 298.15 K, from a machine-learned potential, ±2 kJ/mol)

## Bond dissociation enthalpy

substituent: molecule | product | bond dissociation enthalpy (kJ/mol)
tert-butyl: CC(C)(C)c1cccc(S(=O)(=O)NCCO)c1 | CC(C)(C)c1[c]ccc(S(=O)(=O)NCCO)c1 + [H] | 467.6
aminomethyl: NCc1cccc(S(=O)(=O)NCCO)c1 | NCc1[c]ccc(S(=O)(=O)NCCO)c1 + [H] | 472.3
acetamido: CC(=O)Nc1cccc(S(=O)(=O)NCCO)c1 | CC(=O)Nc1[c]ccc(S(=O)(=O)NCCO)c1 + [H] | 474.1
methoxy: COc1cccc(S(=O)(=O)NCCO)c1 | COc1[c]ccc(S(=O)(=O)NCCO)c1 + [H] | 474.3
trifluoromethyl: O=S(=O)(NCCO)c1cccc(C(F)(F)F)c1 | O=S(=O)(NCCO)c1cc[c]c(C(F)(F)F)c1 + [H] | 476.8
hydroxy: O=S(=O)(NCCO)c1cccc(O)c1 | O=S(=O)(NCCO)c1cc[c]c(O)c1 + [H] | 479.6
formyl: O=Cc1cccc(S(=O)(=O)NCCO)c1 | O=Cc1[c]ccc(S(=O)(=O)NCCO)c1 + [H] | 482.7
fluoro: O=S(=O)(NCCO)c1cccc(F)c1 | O=S(=O)(NCCO)c1cc[c]c(F)c1 + [H] | 483.8

methyl: CC(=O)COc1cccc(C)c1 | CC(=O)COc1cc[c]c(C)c1 + [H] | 475.5
ethyl: CCc1cccc(OCC(C)=O)c1 | CCc1[c]ccc(OCC(C)=O)c1 + [H] | 475.6
H: CC(=O)COc1ccccc1 | CC(=O)COc1cc[c]cc1 + [H] | 476.1
acetamido: CC(=O)COc1cccc(NC(C)=O)c1 | CC(=O)COc1cc[c]c(NC(C)=O)c1 + [H] | 477.2
acetoxy: CC(=O)COc1cccc(OC(C)=O)c1 | CC(=O)COc1cc[c]c(OC(C)=O)c1 + [H] | 480.7
carboxy: CC(=O)COc1cccc(C(=O)O)c1 | CC(=O)COc1cc[c]c(C(=O)O)c1 + [H] | 481.1
methylsulfonyl: CC(=O)COc1cccc(S(C)(=O)=O)c1 | CC(=O)COc1cc[c]c(S(C)(=O)=O)c1 + [H] | 482.9
nitro: CC(=O)COc1cccc([N+](=O)[O-])c1 | CC(=O)COc1cc[c]c([N+](=O)[O-])c1 + [H] | 487.7

## Deprotonation enthalpy

substituent: molecule | product | deprotonation enthalpy (kJ/mol)
nitro: C#CC(C)C[N+](=O)[O-] | C#CC(C)[CH-][N+](=O)[O-] | 1469.8
formyl: C#CC(C)CC=O | C#CC(C)[CH-]C=O | 1500.7
acetyl: C#CC(C)CC(C)=O | C#CC(C)[CH-]C(C)=O | 1511.5
methylsulfonyl: C#CC(C)CS(C)(=O)=O | C#CC(C)[CH-]S(C)(=O)=O | 1519.7
carboxy: C#CC(C)CC(=O)O | C#CC(C)[CH-]C(=O)O | 1522.4
methoxycarbonyl: C#CC(C)CC(=O)OC | C#CC(C)[CH-]C(=O)OC | 1534.8
carbamoyl: C#CC(C)CC(N)=O | C#CC(C)[CH-]C(N)=O | 1546.5
cyano: C#CC(C)CC#N | C#CC(C)[CH-]C#N | 1547.7